## Electron affinities of radicals, calculated (gas phase, 298.15 K, machine-learned potential, ±0.5 kcal/mol)

| radical | anion | electron affinity (kcal/mol) |
| --- | --- | --- |
| [NH]C(C[N+](=O)[O-])CC(F)(F)F | [NH-]C(C[N+](=O)[O-])CC(F)(F)F | 48.0 |